Enthalpies of homolysis (calculated, isolated molecules, 298.15 K, ±0.4 kcal/mol)

**O=C(OCCO)c1ccccc1**

| bond | radicals formed | enthalpy of homolysis (kcal/mol) |
| --- | --- | --- |
| C-O | O=[C]c1ccccc1 + [O]CCO | 100.3 |
| C-O | [O]C(=O)c1ccccc1 + [CH2]CO | 90.4 |
| C-C | [CH2]OC(=O)c1ccccc1 + [CH2]O | 87.2 |
| C-O | [CH2]COC(=O)c1ccccc1 + [OH] | 95.9 |
| C-C | O=[C]OCCO + [c]1ccccc1 | 107.9 |
| C-H | O=C(O[CH]CO)c1ccccc1 + [H] | 99.2 |
| C-H | O=C(OC[CH]O)c1ccccc1 + [H] | 91.3 |
| O-H | [O]CCOC(=O)c1ccccc1 + [H] | 106.8 |
| C-H | O=C(OCCO)c1[c]cccc1 + [H] | 113.6 |
| C-H | O=C(OCCO)c1c[c]ccc1 + [H] | 113.0 |
| C-H | O=C(OCCO)c1cc[c]cc1 + [H] | 112.8 |

**CC1COC(C(N)=O)C1**

| bond | radicals formed | enthalpy of homolysis (kcal/mol) |
| --- | --- | --- |
| C-C | [CH3] + NC(=O)C1C[CH]CO1 | 88.8 |
| C-C | CC1C[CH]OC1 + N[C]=O | 84.7 |
| C-N | CC1COC([C]=O)C1 + [NH2] | 102.1 |
| C-H | [CH2]C1COC(C(N)=O)C1 + [H] | 101.5 |
| C-H | C[C]1COC(C(N)=O)C1 + [H] | 97.0 |
| C-H | CC1[CH]OC(C(N)=O)C1 + [H] | 95.4 |
| C-H | CC1CO[C](C(N)=O)C1 + [H] | 86.2 |
| N-H | CC1COC(C([NH])=O)C1 + [H] | 116.1 |
| C-H | CC1[CH]C(C(N)=O)OC1 + [H] | 99.4 |

**CN(C)C#[N+][O-]**

| bond | radicals formed | enthalpy of homolysis (kcal/mol) |
| --- | --- | --- |
| C-N | [CH3] + C[N]C#[N+][O-] | 61.8 |
| C-N | C[N]C + [C]#[N+][O-] | 79.7 |
| C-H | [CH2]N(C)C#[N+][O-] + [H] | 94.4 |

**C#CCC(F)F**

| bond | radicals formed | enthalpy of homolysis (kcal/mol) |
| --- | --- | --- |
| C-C | [C]#C + [CH2]C(F)F | 125.9 |
| C-C | C#C[CH2] + F[CH]F | 83.3 |
| C-F | C#CC[CH]F + [F] | 121.3 |
| C-H | [C]#CCC(F)F + [H] | 133.8 |
| C-H | C#C[CH]C(F)F + [H] | 91.1 |
| C-H | C#CC[C](F)F + [H] | 102.5 |

**CC(=O)Cc1ccc(CN)s1**

| bond | radicals formed | enthalpy of homolysis (kcal/mol) |
| --- | --- | --- |
| C-C | [CH3] + NCc1ccc(C[C]=O)s1 | 85.2 |
| C-C | C[C]=O + [CH2]c1ccc(CN)s1 | 67.8 |
| C-C | [CH2]C(C)=O + NCc1cc[c]s1 | 101.3 |
| C-C | CC(=O)Cc1cc[c]s1 + [CH2]N | 100.4 |
| C-N | [CH2]c1ccc(CC(C)=O)s1 + [NH2] | 70.4 |
| C-H | [CH2]C(=O)Cc1ccc(CN)s1 + [H] | 96.1 |
| C-H | CC(=O)[CH]c1ccc(CN)s1 + [H] | 79.3 |
| C-H | CC(=O)Cc1[c]cc(CN)s1 + [H] | 115.1 |
| C-H | CC(=O)Cc1c[c]c(CN)s1 + [H] | 115.2 |
| C-H | CC(=O)Cc1ccc([CH]N)s1 + [H] | 79.4 |
| N-H | CC(=O)Cc1ccc(C[NH])s1 + [H] | 101.1 |

**COCC(N)=S**

| bond | radicals formed | enthalpy of homolysis (kcal/mol) |
| --- | --- | --- |
| C-O | [CH3] + NC(=S)C[O] | 82.9 |
| C-O | C[O] + [CH2]C(N)=S | 77.8 |
| C-C | [CH2]OC + N[C]=S | 83.5 |
| C-N | COC[C]=S + [NH2] | 100.8 |
| C-H | [CH2]OCC(N)=S + [H] | 97.3 |
| C-H | CO[CH]C(N)=S + [H] | 82.9 |
| N-H | COCC([NH])=S + [H] | 98.5 |